**Calculated bond strengths (isolated molecules, 298.15 K, some bonds left out, ±2 kJ/mol)**

**CSCN=CCCc1ccccc1**

| bond | radicals formed | bond dissociation enthalpy (kJ/mol) |
| --- | --- | --- |
| C-H | CSCN=CCCc1[c]cccc1 + hydrogen atom ([H]) | 473.6 |
| C-H | CSCN=CCCc1cc[c]cc1 + hydrogen atom ([H]) | 471.6 |
| C-H | CSCN=CCCc1c[c]ccc1 + hydrogen atom ([H]) | 471.1 |
| C-C | [CH2]CC=NCSC + phenyl radical ([c]1ccccc1) | 438.5 |
| C-H | CSCN=[C]CCc1ccccc1 + hydrogen atom ([H]) | 405.0 |
| C-H | [CH2]SCN=CCCc1ccccc1 + hydrogen atom ([H]) | 398.1 |
| C-C | [CH]=NCSC + [CH2]Cc1ccccc1 | 391.3 |
| C-H | CSCN=CC[CH]c1ccccc1 + hydrogen atom ([H]) | 368.6 |
| C-H | CSCN=C[CH]Cc1ccccc1 + hydrogen atom ([H]) | 366.3 |
| C-H | CS[CH]N=CCCc1ccccc1 + hydrogen atom ([H]) | 348.2 |
| C-S | methyl radical ([CH3]) + [S]CN=CCCc1ccccc1 | 318.7 |
| C-N | [CH2]SC + [N]=CCCc1ccccc1 | 290.5 |
| C-C | [CH2]C=NCSC + benzyl radical ([CH2]c1ccccc1) | 285.3 |
| C-S | C[S] + [CH2]N=CCCc1ccccc1 | 266.1 |

**CN(C)C1CC1=O**

| bond | radicals formed | bond dissociation enthalpy (kJ/mol) |
| --- | --- | --- |
| C-H | [CH2]N(C)C1CC1=O + hydrogen atom ([H]) | 390.4 |
| C-H | CN(C)[C]1CC1=O + hydrogen atom ([H]) | 350.8 |
| C-N | methyl radical ([CH3]) + C[N]C1CC1=O | 314.9 |

**C=CC([SiH3])NC=CC#N**

| bond | radicals formed | bond dissociation enthalpy (kJ/mol) |
| --- | --- | --- |
| C-C | [CH]=CNC([SiH3])C=C + [C]#N | 580.6 |
| C-H | [CH]=CC([SiH3])NC=CC#N + hydrogen atom ([H]) | 469.0 |
| C-H | C=CC([SiH3])NC=[C]C#N + hydrogen atom ([H]) | 458.7 |
| C-H | C=CC([SiH3])N[C]=CC#N + hydrogen atom ([H]) | 458.3 |
| C-H | C=[C]C([SiH3])NC=CC#N + hydrogen atom ([H]) | 453.3 |
| C-N | C=CC([NH])[SiH3] + [CH]=CC#N | 434.9 |
| Si-H | C=CC([SiH2])NC=CC#N + hydrogen atom ([H]) | 387.2 |
| C-C | vinyl radical ([CH]=C) + N#CC=CN[CH][SiH3] | 362.7 |
| N-H | C=CC([SiH3])[N]C=CC#N + hydrogen atom ([H]) | 359.9 |
| C-H | C=C[C]([SiH3])NC=CC#N + hydrogen atom ([H]) | 342.0 |
| C-Si | C=C[CH]NC=CC#N + [SiH3] | 265.8 |
| C-N | C=C[CH][SiH3] + N#CC=C[NH] | 236.5 |

**CC(C)(C)c1ccc(C(=O)O)nc1**

| bond | radicals formed | bond dissociation enthalpy (kJ/mol) |
| --- | --- | --- |
| C-H | CC(C)(C)c1c[c]c(C(=O)O)nc1 + hydrogen atom ([H]) | 482.8 |
| C-O | CC(C)(C)c1ccc([C]=O)nc1 + hydroxyl radical ([OH]) | 472.4 |
| O-H | CC(C)(C)c1ccc(C([O])=O)nc1 + hydrogen atom ([H]) | 471.3 |
| C-H | CC(C)(C)c1[c]cc(C(=O)O)nc1 + hydrogen atom ([H]) | 466.1 |
| C-H | CC(C)(C)c1[c]nc(C(=O)O)cc1 + hydrogen atom ([H]) | 449.0 |
| C-C | CC(C)(C)c1cc[c]nc1 + O=[C]O | 432.6 |
| C-H | [CH2]C(C)(C)c1ccc(C(=O)O)nc1 + hydrogen atom ([H]) | 428.7 |
| C-C | tert-butyl radical (C[C](C)C) + O=C(O)c1cc[c]cn1 | 421.1 |
| C-C | methyl radical ([CH3]) + C[C](C)c1ccc(C(=O)O)nc1 | 315.0 |